**Computed geometry (isolated molecules, Å, at the energy minimum)**

NS(=O)(=O)[C@@H]1CC[C@@H]2CCCCC[C@H]21, C10H19NO2S:

Rotational constants (GHz): 1.136, 0.421, 0.372

33
C10H19NO2S
H 2.26 -0.00 -0.89
H -3.69 -0.94 0.88
H -3.27 -1.12 -0.80
H -1.93 0.66 1.28
C 1.08 1.85 -1.01
H 4.60 1.09 0.91
C 1.55 0.57 -0.30
C -2.18 0.41 0.24
C -0.38 1.99 -0.59
H -1.08 0.23 -1.61
H -1.40 -2.26 -1.54
H -2.60 -3.03 0.65
H -1.46 -2.01 1.48
C -0.93 -2.46 -0.57
N 3.78 1.66 0.70
O 2.79 -0.35 1.78
C -1.95 -2.16 0.52
C 0.27 -0.26 0.01
H -2.90 1.16 -0.09
H 1.70 2.71 -0.77
H -0.95 2.64 -1.26
S 2.41 0.90 1.21
H 3.85 2.58 1.10
C -2.85 -0.96 0.19
H -0.70 -3.53 -0.57
H 0.13 -0.28 1.10
H 1.16 1.69 -2.09
C -0.90 0.55 -0.57
O 1.66 1.86 1.97
C 0.39 -1.70 -0.48
H -0.43 2.41 0.41
H 1.08 -2.22 0.18
H 0.86 -1.69 -1.47

NS(=O)(=O)[C@@H]1CC[C@H]2CCCCC[C@@H]21, C10H19NO2S:

Rotational constants (GHz): 1.182, 0.418, 0.346

33
C10H19NO2S
C 2.33 -1.10 1.48
N -3.70 -0.54 -1.97
H -2.48 1.94 -1.04
C 0.66 -1.33 -0.51
C 2.12 -1.35 -0.02
S -2.16 -1.09 -1.69
H 0.49 0.96 2.48
C 0.48 1.08 0.36
H -1.20 2.23 1.07
C -1.60 0.03 -0.44
H 3.25 -1.60 1.78
C -1.50 1.48 -0.93
H -3.79 -0.23 -2.92
H 1.46 2.27 1.85
C 2.47 0.38 1.83
O -2.28 -2.39 -1.11
H -2.37 -0.05 0.32
O -1.42 -0.88 -2.89
C 1.20 1.22 1.69
H 0.21 -2.31 -0.38
H 2.83 0.47 2.86
H 2.54 -2.32 -0.29
H -0.42 -0.68 1.20
H 1.53 -1.57 2.06
C -0.63 2.11 0.15
C -0.21 -0.30 0.20
H 2.70 -0.62 -0.57
H -0.99 1.50 -1.89
H 1.20 1.20 -0.46
H 0.66 -1.14 -1.58
H -4.38 -1.24 -1.72
H 3.24 0.80 1.19
H -0.24 3.09 -0.13

NS(=O)(=O)[C@@H]1CC[C@H]2CCCCC[C@H]21, C10H19NO2S:

Rotational constants (GHz): 1.162, 0.408, 0.339

33
C10H19NO2S
C -1.92 -0.35 -1.27
C 0.79 -0.53 1.33
H -2.54 0.19 -0.55
H -2.45 0.53 -3.16
H 0.88 -2.63 0.88
H -0.74 0.17 -3.00
H -1.32 2.62 -2.97
H 3.16 -0.32 3.65
H -1.82 -1.25 1.26
H -1.53 -2.75 0.36
O 3.14 -1.38 0.62
C -0.71 -0.94 -0.57
H -0.20 -1.60 -1.28
H 3.33 -1.88 3.04
N 2.77 -1.03 3.05
C -0.12 2.27 -1.23
S 2.54 -0.45 1.53
C -0.05 1.52 0.09
H 0.11 -2.29 2.43
C -1.37 2.02 -2.07
C -1.61 0.56 -2.46
C -1.09 -1.79 0.64
C 0.22 -1.94 1.41
O 2.93 0.93 1.53
H 0.70 2.01 0.72
H -2.53 -1.19 -1.61
H -1.01 1.59 0.63
H 1.23 0.03 -0.71
H 0.77 2.02 -1.82
H -2.25 2.37 -1.51
C 0.37 0.06 -0.04
H 0.38 0.09 2.14
H -0.06 3.34 -1.03

NS(=O)(=O)[C@@H]1CC[C@@H]2CCCCO[C@@]2(C(=O)c2ccno2)N1, C13H19N3O5S:

Rotational constants (GHz): 0.379, 0.285, 0.198

41
C13H19N3O5S
H 2.14 1.74 -2.05
H 1.71 -0.42 -1.21
C 0.27 2.61 -1.41
N 0.98 0.27 -1.23
H 0.02 2.60 -2.48
H 3.69 0.25 0.68
C 1.42 1.62 -1.24
C -1.34 -2.39 -0.66
N 3.69 1.02 0.03
S 2.42 2.05 0.21
H 4.57 1.52 0.00
C 2.55 -2.36 2.62
O -0.84 -0.00 1.78
H -1.19 -2.57 0.41
C -0.94 2.20 -0.60
H -3.39 -2.86 -0.76
O 2.10 -1.59 0.66
O 2.93 3.37 0.04
C -3.25 -0.88 0.04
H -4.34 -0.86 0.06
C -1.37 0.76 -0.90
H -1.11 -3.31 -1.19
C -0.05 -0.41 0.96
H -2.93 -1.14 1.05
H -0.75 2.30 0.47
C -2.77 -1.97 -0.91
H -1.45 0.64 -1.98
C -0.22 -0.20 -0.56
O -0.36 -1.48 -1.15
C -2.77 0.54 -0.28
O 1.70 1.68 1.39
H 0.61 3.61 -1.16
H -2.89 -1.67 -1.95
N 3.04 -2.30 1.40
H -1.77 2.87 -0.84
H -3.46 0.99 -1.00
H -2.84 1.13 0.63
C 1.09 -1.23 1.46
C 1.31 -1.69 2.72
H 0.68 -1.55 3.58
H 3.12 -2.87 3.38